Distorted molecules: calculated positions (nm) and forces (kJ/mol/nm, ±9); atoms in the order of the SMILES, hydrogens last

C=CC[C@H]1C[C@H]1/C=C\N(C)C

Energy above the relaxed shape: 53.7 kJ/mol

28
positions, forces
C -0.0189 -0.3041 -0.1554 2108 1655 1148
C -0.0340 -0.1976 -0.0719 -958 -1649 -758
C -0.1695 -0.1461 -0.0318 349 35 -589
C -0.1853 -0.0062 -0.0814 -1212 1885 -4
C -0.2807 0.0926 -0.0073 821 -2789 2034
C -0.1344 0.1137 0.0028 462 -268 -1749
C -0.0597 0.0854 0.1247 -98 320 1698
C 0.0730 0.0686 0.1478 -441 -440 1197
N 0.1833 0.0598 0.0648 -1898 35 -1623
C 0.3063 0.0848 0.1259 1920 236 878
C 0.1708 0.1207 -0.0698 -2256 -782 789
H 0.0842 -0.3382 -0.1813 -1089 195 131
H -0.1024 -0.3509 -0.1987 -808 -602 -423
H 0.0473 -0.1456 -0.0267 742 125 100
H -0.1793 -0.1451 0.0753 24 -89 543
H -0.2477 -0.2102 -0.0718 -106 -85 -81
H -0.1863 0.0091 -0.1902 244 -184 475
H -0.3407 0.1579 -0.0599 -964 1159 -1018
H -0.3276 0.0470 0.0845 393 601 -1015
H -0.0960 0.1939 -0.0598 -75 -70 152
H -0.1238 0.0842 0.2164 786 -160 -703
H 0.0990 0.0475 0.2542 -159 233 -913
H 0.3211 0.1940 0.1439 153 -483 71
H 0.3120 0.0303 0.2234 99 482 -783
H 0.3880 0.0493 0.0589 -420 229 587
H 0.0804 0.0729 -0.1219 1347 862 671
H 0.2578 0.0965 -0.1239 989 -153 -680
H 0.1576 0.2301 -0.0621 44 -297 -136

Br[C@H]1CC[C@H]1c1cccs1

Energy above the relaxed shape: 24.3 kJ/mol

19
positions, forces
Br -0.0009 -0.1603 -0.2265 -6 20 38
C 0.0893 -0.1582 -0.0558 -355 -242 593
C 0.2167 -0.0749 -0.0414 -493 111 163
C 0.1706 -0.0431 0.1029 -451 -500 286
C 0.0210 -0.0869 0.0691 2924 3539 -3704
C -0.0647 0.0315 0.0281 -104 -780 481
C -0.2016 0.0294 0.0271 -23 116 -51
C -0.2593 0.1509 -0.0185 -8 17 -15
C -0.1650 0.2438 -0.0517 -45 -42 16
S -0.0066 0.1839 -0.0274 112 -133 59
H 0.1054 -0.2625 -0.0300 92 -50 -99
H 0.3112 -0.1266 -0.0557 -34 -21 31
H 0.2135 0.0134 -0.1048 6 -7 7
H 0.2118 -0.1129 0.1754 154 39 9
H 0.1853 0.0587 0.1384 -102 -21 0
H -0.0277 -0.1466 0.1331 -1658 -2061 2193
H -0.2585 -0.0572 0.0576 -3 4 8
H -0.3654 0.1687 -0.0261 -19 10 -3
H -0.1798 0.3440 -0.0880 13 0 -14